## Calculated bond lengths and angles of CS[C@H]1C[C@H]1[C@@H](CCl)B(O)O (gas phase, atoms numbered as in the SMILES, hydrogens last)

bond: length (Å)
C1-S2: 1.801
S2-C3: 1.773
C3-C4: 1.509
C4-C5: 1.501
C5-C6: 1.516
C6-C7: 1.522
C7-Cl8: 1.793
C6-B9: 1.586
B9-O10: 1.361
B9-O11: 1.363
C5-C3: 1.511

angle: value (degrees)
C1-S2-C3: 99.1
S2-C3-C4: 119.9
S2-C3-C5: 119.7
C4-C3-C5: 59.6
C3-C4-C5: 60.3
C4-C5-C6: 120.4
C4-C5-C3: 60.2
C6-C5-C3: 122.2
C5-C6-C7: 108.9
C5-C6-B9: 109.7
C7-C6-B9: 111.0
C6-C7-Cl8: 110.6
C6-B9-O10: 117.2
C6-B9-O11: 124.5